**Effects of one substituent, computed (gas phase)**

**Length of the C-C bond**

substituent	molecule	length of the C-C bond (Å)
dihydroxyboryl	OB(O)CCBr	1.515
sulfooxy	O=S(=O)(O)OCCBr	1.508
4-methylphenyl	Cc1ccc(CCBr)cc1	1.518
propargyl	C#CCCCBr	1.512
hydroxymethyl	OCCCBr	1.513

substituent	molecule	length of the C-C bond (Å)
vinyl	C=Cc1cccc(CC2CCC2)c1	1.504
chloromethyl	ClCc1cccc(CC2CCC2)c1	1.503
hydroxymethyl	OCc1cccc(CC2CCC2)c1	1.503
carboxy	O=C(O)c1cccc(CC2CCC2)c1	1.503
H	benzylcyclobutane (c1ccc(CC2CCC2)cc1)	1.504

**Length of the N-S bond**

substituent	molecule	length of the N-S bond (Å)
acetoxy	CCNS(=O)(=O)COC(C)=O	1.622
trifluoromethyl	CCNS(=O)(=O)CC(F)(F)F	1.617
formyl	CCNS(=O)(=O)CC=O	1.619
isopropyl	CCNS(=O)(=O)CC(C)C	1.639
methoxy	CCNS(=O)(=O)COC	1.626